Conformers (calculated, isolated molecules, atoms numbered as in the SMILES, hydrogens last, ±0.004 eV):

CS(=O)(=O)/C=C/C=C/C=C/CF

{"conformer": "1", "shape": "C1-S2-C5-C6 -111°; C5-C6-C7-C8 180°; C7-C8-C9-C10 180°; C9-C10-C11-F12 0°", "energy_above_the_lowest_ev": 0.000}
{"conformer": "2", "shape": "C1-S2-C5-C6 -112°; C5-C6-C7-C8 27°; C7-C8-C9-C10 -179°; C9-C10-C11-F12 1°", "energy_above_the_lowest_ev": 0.129}
{"conformer": "3", "shape": "C1-S2-C5-C6 114°; C5-C6-C7-C8 -27°; C7-C8-C9-C10 179°; C9-C10-C11-F12 -123°", "energy_above_the_lowest_ev": 0.139}
{"conformer": "4", "shape": "C1-S2-C5-C6 113°; C5-C6-C7-C8 -180°; C7-C8-C9-C10 28°; C9-C10-C11-F12 -123°", "energy_above_the_lowest_ev": 0.139}
{"conformer": "5", "shape": "C1-S2-C5-C6 -111°; C5-C6-C7-C8 -19°; C7-C8-C9-C10 -180°; C9-C10-C11-F12 1°", "energy_above_the_lowest_ev": 0.141}

CS(=O)(=O)/C=C/C=C/C=C\CF

{"conformer": "1", "shape": "C1-S2-C5-C6 -112°; C5-C6-C7-C8 180°; C7-C8-C9-C10 178°; C9-C10-C11-F12 128°", "energy_above_the_lowest_ev": 0.000}
{"conformer": "2", "shape": "C1-S2-C5-C6 -113°; C5-C6-C7-C8 179°; C7-C8-C9-C10 -179°; C9-C10-C11-F12 -127°", "energy_above_the_lowest_ev": 0.005}
{"conformer": "3", "shape": "C1-S2-C5-C6 114°; C5-C6-C7-C8 -178°; C7-C8-C9-C10 38°; C9-C10-C11-F12 -90°", "energy_above_the_lowest_ev": 0.095}
{"conformer": "4", "shape": "C1-S2-C5-C6 114°; C5-C6-C7-C8 -29°; C7-C8-C9-C10 -180°; C9-C10-C11-F12 -131°", "energy_above_the_lowest_ev": 0.134}

CS(=O)(=O)/C=C/C=C\C=C/CF

{"conformer": "1", "shape": "C1-S2-C5-C6 -111°; C5-C6-C7-C8 -178°; C7-C8-C9-C10 -179°; C9-C10-C11-F12 -132°", "energy_above_the_lowest_ev": 0.000}
{"conformer": "2", "shape": "C1-S2-C5-C6 -114°; C5-C6-C7-C8 179°; C7-C8-C9-C10 177°; C9-C10-C11-F12 128°", "energy_above_the_lowest_ev": 0.003}
{"conformer": "3", "shape": "C1-S2-C5-C6 113°; C5-C6-C7-C8 -179°; C7-C8-C9-C10 -179°; C9-C10-C11-F12 3°", "energy_above_the_lowest_ev": 0.018}
{"conformer": "4", "shape": "C1-S2-C5-C6 -109°; C5-C6-C7-C8 172°; C7-C8-C9-C10 -49°; C9-C10-C11-F12 -134°", "energy_above_the_lowest_ev": 0.044}
{"conformer": "5", "shape": "C1-S2-C5-C6 -117°; C5-C6-C7-C8 -173°; C7-C8-C9-C10 49°; C9-C10-C11-F12 134°", "energy_above_the_lowest_ev": 0.055}

CS(=O)(=O)/C=C/C=C\C=C\CF

{"conformer": "1", "shape": "C1-S2-C5-C6 -112°; C5-C6-C7-C8 180°; C7-C8-C9-C10 180°; C9-C10-C11-F12 122°", "energy_above_the_lowest_ev": 0.000}
{"conformer": "2", "shape": "C1-S2-C5-C6 112°; C5-C6-C7-C8 180°; C7-C8-C9-C10 -179°; C9-C10-C11-F12 1°", "energy_above_the_lowest_ev": 0.001}
{"conformer": "3", "shape": "C1-S2-C5-C6 -114°; C5-C6-C7-C8 178°; C7-C8-C9-C10 180°; C9-C10-C11-F12 -122°", "energy_above_the_lowest_ev": 0.005}
{"conformer": "4", "shape": "C1-S2-C5-C6 -111°; C5-C6-C7-C8 170°; C7-C8-C9-C10 -41°; C9-C10-C11-F12 -2°", "energy_above_the_lowest_ev": 0.100}
{"conformer": "5", "shape": "C1-S2-C5-C6 -113°; C5-C6-C7-C8 -39°; C7-C8-C9-C10 175°; C9-C10-C11-F12 1°", "energy_above_the_lowest_ev": 0.123}

CCC[C@]1(Sc2ccc(Cl)[nH]2)CCCNC1

{"conformer": "1", "shape": "C1-C2-C3-C4 -169°; C2-C3-C4-S5 64°; C3-C4-S5-C6 48°; C4-S5-C6-C7 87°; C3 on C4 equatorial; S5 on C4 axial", "energy_above_the_lowest_ev": 0.000}
{"conformer": "2", "shape": "C1-C2-C3-C4 -176°; C2-C3-C4-S5 62°; C3-C4-S5-C6 56°; C4-S5-C6-C7 -89°; C3 on C4 equatorial; S5 on C4 axial", "energy_above_the_lowest_ev": 0.028}
{"conformer": "3", "shape": "C1-C2-C3-C4 172°; C2-C3-C4-S5 -63°; C3-C4-S5-C6 -58°; C4-S5-C6-C7 93°; C3 on C4 axial; S5 on C4 equatorial", "energy_above_the_lowest_ev": 0.085}
{"conformer": "4", "shape": "C1-C2-C3-C4 171°; C2-C3-C4-S5 -87°; C3-C4-S5-C6 52°; C4-S5-C6-C7 87°; C3 on C4 equatorial; S5 on C4 axial", "energy_above_the_lowest_ev": 0.091}
{"conformer": "5", "shape": "C1-C2-C3-C4 -172°; C2-C3-C4-S5 87°; C3-C4-S5-C6 -60°; C4-S5-C6-C7 -82°; C3 on C4 equatorial; S5 on C4 axial", "energy_above_the_lowest_ev": 0.106}

COC(=O)c1coc(C(=O)[C@H](F)c2ccccc2N[C@@H]2CCN2)n1

{"conformer": "1", "shape": "C1-O2-C3-O4 0°; O2-C3-C5-C6 -179°; O7-C8-C9-O10 10°; C8-C9-C11-F12 -164°; C9-C11-C13-C14 -114°", "energy_above_the_lowest_ev": 0.000}
{"conformer": "2", "shape": "C1-O2-C3-O4 -1°; O2-C3-C5-C6 -172°; O7-C8-C9-O10 17°; C8-C9-C11-F12 11°; C9-C11-C13-C14 -109°", "energy_above_the_lowest_ev": 0.105}
{"conformer": "3", "shape": "C1-O2-C3-O4 0°; O2-C3-C5-C6 180°; O7-C8-C9-O10 -17°; C8-C9-C11-F12 -50°; C9-C11-C13-C14 -109°", "energy_above_the_lowest_ev": 0.149}
{"conformer": "4", "shape": "C1-O2-C3-O4 0°; O2-C3-C5-C6 3°; O7-C8-C9-O10 -167°; C8-C9-C11-F12 -178°; C9-C11-C13-C14 -148°", "energy_above_the_lowest_ev": 0.162}
{"conformer": "5", "shape": "C1-O2-C3-O4 0°; O2-C3-C5-C6 -180°; O7-C8-C9-O10 -167°; C8-C9-C11-F12 -171°; C9-C11-C13-C14 -119°", "energy_above_the_lowest_ev": 0.196}